**Geometry of C=C[C@H](Br)O/C=C/CN, C6H10BrNO, computed (gas phase, Å, at the energy minimum)**

19
C6H10BrNO
C 1.58 -2.69 2.04
C 0.35 -2.20 2.04
C -0.12 -1.16 1.09
Br -1.71 -1.91 0.13
O 0.87 -0.81 0.20
C 0.72 0.34 -0.52
C -0.32 1.16 -0.55
C -0.32 2.38 -1.43
N -1.32 2.37 -2.50
H 2.32 -2.37 1.33
H 1.86 -3.44 2.77
H -0.40 -2.52 2.76
H -0.54 -0.29 1.59
H 1.61 0.52 -1.10
H -1.23 0.96 0.00
H -0.49 3.28 -0.84
H 0.66 2.49 -1.89
H -2.25 2.40 -2.10
H -1.26 1.50 -3.01

Rotational constants (GHz): 1.595, 0.641, 0.479